**Calculated geometry of CC(=O)NC[C@@H](N)C(=O)O, C5H10N2O3 (gas phase, Å, at the energy minimum)**

20
C5H10N2O3
C 1.2560 0.6514 2.5596
C 0.5570 -0.2251 1.5548
O -0.3984 -0.9269 1.8631
N 1.0556 -0.2040 0.2964
C 0.5313 -1.0431 -0.7642
C -0.6862 -0.4342 -1.4576
N -1.9147 -0.4318 -0.6618
C -0.3357 0.9994 -1.8759
O 0.7218 1.2871 -2.3749
O -1.2960 1.8825 -1.6313
H 0.5096 1.2433 3.0822
H 1.9961 1.3088 2.1098
H 1.7452 0.0098 3.2897
H 1.7687 0.4622 0.0601
H 0.2628 -2.0075 -0.3376
H 1.3227 -1.1803 -1.4956
H -0.8572 -0.9820 -2.3864
H -2.5486 -1.1527 -0.9714
H -1.6993 -0.6139 0.3150
H -1.9906 1.3572 -1.1740

Rotational constants (GHz): 2.038, 0.906, 0.822